Electron affinities of radicals, computed (isolated molecules, 298.15 K, ±0.5 kcal/mol)

radical,anion,electron affinity (kcal/mol)
CC(=O)OCCC[CH]C#N,CC(=O)OCCC[CH-]C#N,37.1
COC(=O)C1[CH]C(=O)N(SC)CC1,COC(=O)C1[CH-]C(=O)N(SC)CC1,43.6
O=C(O)[C]1CCCC1O,O=C(O)[C-]1CCCC1O,43.7
COC(=O)[C]1CCN(SC)C(=O)C1,COC(=O)[C-]1CCN(SC)C(=O)C1,44.7
C#CC1C[C](C(=O)O)OC1=O,C#CC1C[C-](C(=O)O)OC1=O,47.4
[CH2]C(=O)OCCCCC#N,[CH2-]C(=O)OCCCCC#N,49.4
[CH2]C(=O)N=Cc1ccc(C)cc1,[CH2-]C(=O)N=Cc1ccc(C)cc1,49.6
C#C[C]1CC(C(=O)O)OC1=O,C#C[C-]1CC(C(=O)O)OC1=O,61.8
S=C([N]Cl)NC1CCC1,S=C([N-]Cl)NC1CCC1,69.9
S=C([N]C1CCC1)NCl,S=C([N-]C1CCC1)NCl,76.0
COC[N]S(=O)(=O)c1cccc(C(=O)OC)c1,COC[N-]S(=O)(=O)c1cccc(C(=O)OC)c1,81.6
[C]#CC1CC(C(=O)O)OC1=O,[C-]#CC1CC(C(=O)O)OC1=O,86.0
[O]C(=O)C1CCCC1O,O=C([O-])C1CCCC1O,89.4
C#CC1CC(C([O])=O)OC1=O,C#CC1CC(C(=O)[O-])OC1=O,98.4
N#CC1=C[N]C(C#N)=N1,N#Cc1c[n-]c(C#N)n1,100.9